**Isomers of C5H7BrO, calculated (isolated molecules, 298.15 K, ±0.7 kJ/mol)**

isomer	ΔH relative to the lowest isomer listed (kJ/mol)
CC(=O)C/C=C/Br	6
CC(=O)C/C=C\Br	0